## Calculated binding of pairs of molecules (gas phase, best geometry found, against the relaxed molecules far apart, from a machine-learned potential, ±0.004 eV)

pair,interaction energy (eV)
C with NN,-0.059
CC=C=CO with C,-0.074
C#C[C@@H](C)CN with c1ccncc1,-0.163
F[C@@H]1CS1 with C=O,-0.201
BrCSSCBr with Cc1ccccc1,-0.258
CSC/C=N/O with CO,-0.367

11
C and NN, interaction energy -0.059 eV
C 1.670 0.813 -0.726
H 1.216 0.195 0.045
H 1.492 1.862 -0.505
H 2.740 0.630 -0.755
H 1.244 0.570 -1.697
N -1.672 -0.026 0.357
N -0.912 -0.997 1.086
H -1.052 0.386 -0.326
H -2.438 -0.456 -0.145
H -1.319 -1.065 2.007
H -0.969 -1.912 0.658

16
CC=C=CO and C, interaction energy -0.074 eV
C -0.519 -0.913 -1.827
C 0.327 0.317 -1.663
C 0.094 1.266 -0.790
C -0.155 2.205 0.088
O 0.315 2.243 1.377
H 0.079 -1.811 -1.662
H -0.918 -0.971 -2.840
H -1.347 -0.912 -1.124
H 1.188 0.410 -2.318
H -0.770 3.062 -0.139
H 0.812 1.436 1.538
C 0.179 -1.264 1.874
H -0.606 -0.559 1.614
H 0.383 -1.210 2.939
H -0.142 -2.270 1.619
H 1.081 -1.029 1.313